Calculated enthalpies of homolysis of C=NOC(=O)CN (gas phase, 298.15 K, some bonds left out, from a machine-learned potential, ±0.019 eV)

{"bond": "C-O", "radicals_formed": "C=N[O] + NC[C]=O", "enthalpy_of_homolysis_ev": 3.098}
{"bond": "C-C", "radicals_formed": "C=NO[C]=O + [CH2]N", "enthalpy_of_homolysis_ev": 3.669}
{"bond": "C-N", "radicals_formed": "[CH2]C(=O)ON=C + [NH2]", "enthalpy_of_homolysis_ev": 3.584}
{"bond": "C-H", "radicals_formed": "[CH]=NOC(=O)CN + [H]", "enthalpy_of_homolysis_ev": 4.545}
{"bond": "C-H", "radicals_formed": "C=NOC(=O)[CH]N + [H]", "enthalpy_of_homolysis_ev": 3.467}
{"bond": "N-H", "radicals_formed": "C=NOC(=O)C[NH] + [H]", "enthalpy_of_homolysis_ev": 4.371}